Calculated binding of pairs of molecules (isolated molecules, best geometry found, against the relaxed molecules far apart, from a machine-learned potential, ±0.4 kJ/mol):

pair: binding energy (kJ/mol)
CC#CC1CC1 with benzene, c1ccccc1: 14.4